## Electron affinities of radicals (computed, gas phase, 298.15 K, machine-learned potential, ±0.5 kcal/mol)

radical: anion | electron affinity (kcal/mol)
[CH2]C(=O)c1cc(S)no1: [CH2-]C(=O)c1cc(S)no1 | 58.2
CC(=O)c1cc([S])no1: CC(=O)c1cc([S-])no1 | 70.4
Cc1ncc([NH])cn1: Cc1ncc([NH-])cn1 | 46.6
C[C](O)C(=O)OCN: C[C-](O)C(=O)OCN | 27.8
CC([O])C(=O)OCN: CC([O-])C(=O)OCN | 54.1
C[SiH2][N]C(C)=O: C[SiH2][N-]C(C)=O | 70.6
[CH2]C(=O)N[SiH2]C: [CH2-]C(=O)N[SiH2]C | 39.2
CC(C)c1oc(Br)cc1C[NH]: CC(C)c1oc(Br)cc1C[NH-] | 29.0
[C]#CN1CCN(C)CC1: [C-]#CN1CCN(C)CC1 | 45.9
[O]CCNc1cc[nH]c1: [O-]CCNc1cc[nH]c1 | 48.5
OCC[N]c1cc[nH]c1: OCC[N-]c1cc[nH]c1 | 28.9
OCCNC1=C[N]C=C1: OCCNc1cc[n-]c1 | 44.0